# Conformers of NNc1cccc([C@@H](CO)CCO)c1 (computed, isolated molecules, atoms numbered as in the SMILES, hydrogens last, machine-learned potential, ±0.004 eV)

| conformer | shape | energy above the lowest (eV) |
| --- | --- | --- |
| 1 | H15-N1-N2-C3 83°; N1-N2-C3-C4 158°; C6-C7-C8-C9 134°; C7-C8-C9-O10 78°; C8-C9-O10-H24 77°; hydrogen bond O10-H···O13 1.97 Å | 0.000 |
| 2 | H15-N1-N2-C3 33°; N1-N2-C3-C4 -158°; C6-C7-C8-C9 150°; C7-C8-C9-O10 65°; C8-C9-O10-H24 58°; hydrogen bond O10-H···O13 1.81 Å | 0.028 |
| 3 | H15-N1-N2-C3 84°; N1-N2-C3-C4 156°; C6-C7-C8-C9 114°; C7-C8-C9-O10 -174°; C8-C9-O10-H24 71° | 0.064 |
| 4 | H15-N1-N2-C3 84°; N1-N2-C3-C4 158°; C6-C7-C8-C9 96°; C7-C8-C9-O10 63°; C8-C9-O10-H24 -66° | 0.071 |
| 5 | H15-N1-N2-C3 34°; N1-N2-C3-C4 -157°; C6-C7-C8-C9 119°; C7-C8-C9-O10 -56°; C8-C9-O10-H24 50° | 0.084 |